Proton affinities (calculated, gas phase, 298.15 K, from a machine-learned potential, ±2 kJ/mol):

COC(=O)CC(=O)C=CCBr:

ion formed: atom; proton affinity (kJ/mol)
COC(=O)CC(=[OH+])C=CCBr: O; 889.5

COC(=O)CC(=O)C=CCCN:

COC(=O)CC(=O)C=CCC[NH3+]: N; 987.0

COC(=O)CC(=O)C=CCCc1ccccc1:

COC(=O)CC(=[OH+])C=CCCc1ccccc1: O; 911.9

COC(=O)CC(=O)C=CCN:

COC(=O)CC(=O)C=CC[NH3+]: N; 968.7
COC(=O)CC(=[OH+])C=CCN: O; 915.6

COC(=O)CC(=O)C=CCN(C)C:

COC(=O)CC(=O)C=CC[NH+](C)C: N; 998.7

COC(=O)CC(=O)C=CCNC(C)=O:

COC(=O)CC(=O)C=CCNC(C)=[OH+]: O; 947.2
COC(=[OH+])CC(=O)C=CCNC(C)=O: O; 923.8
COC(=O)CC(=[OH+])C=CCNC(C)=O: O; 913.5

COC(=O)CC(=O)C=CCS:

COC(=O)CC(=[OH+])C=CCS: O; 896.4
COC(=O)CC(=O)C=CC[SH2+]: S; 812.9

COC(=O)CC(=O)C=CCS(C)(=O)=O:

COC(=[OH+])CC(=O)C=CCS(C)(=O)=O: O; 886.1
COC(=O)CC(=[OH+])C=CCS(C)(=O)=O: O; 885.8
COC(=O)CC(=O)C=CCS(C)(=O)=[OH+]: O; 858.7
C[OH+]C(=O)CC(=O)C=CCS(C)(=O)=O: O; 824.1

COC(=O)CC(=O)C=CC[N+](=O)[O-]:

COC(=O)CC(=[OH+])C=CC[N+](=O)[O-]: O; 872.4
COC(=[OH+])CC(=O)C=CC[N+](=O)[O-]: O; 872.0

COC(=O)CC=CC(=O)CBr:

COC(=[OH+])CC=CC(=O)CBr: O; 891.8
COC(=O)CC=CC(=[OH+])CBr: O; 850.2

COC(=O)CC=CC(=O)CC#N:

COC(=[OH+])CC=CC(=O)CC#N: O; 868.2
COC(=O)CC=CC(=[OH+])CC#N: O; 811.7
COC(=O)CC=CC(=O)CC#[NH+]: N; 805.9
C[OH+]C(=O)CC=CC(=O)CC#N: O; 794.1

COC(=O)CC=CC(=O)CC(=O)OC:

COC(=O)CC(=O)C=CCC(=[OH+])OC: O; 910.3
COC(=O)CC=CC(=[OH+])CC(=O)OC: O; 905.3
COC(=O)CC=CC(=O)CC(=[OH+])OC: O; 902.3
COC(=O)CC(=O)C=CCC(=O)[OH+]C: O; 814.8